A relaxed molecule, calculated positions (Å). Atoms in the order of the SMILES, hydrogens last

15
C4H6N2O2S
C -1.465 0.759 -1.238
S 0.221 1.350 -1.017
C 0.788 0.150 0.222
N 0.013 0.170 1.439
C 0.228 1.117 2.353
N 0.414 1.965 3.124
C 0.717 -1.259 -0.325
O -0.078 -2.082 0.052
O 1.628 -1.476 -1.275
H -1.978 0.725 -0.281
H -1.489 -0.218 -1.715
H -1.957 1.483 -1.882
H 1.834 0.409 0.393
H -0.384 -0.710 1.728
H 1.509 -2.385 -1.577

Bonds of each atom but hydrogen, with their lengths:
C1: S2 1.800, H10 1.086, H11 1.087, H12 1.087
S2: C1 1.800, C3 1.816
C3: S2 1.816, N4 1.443, C7 1.513, H13 1.091
N4: C3 1.443, C5 1.334, H14 1.008
C5: N4 1.334, N6 1.161
N6: C5 1.161
C7: C3 1.513, O8 1.205, O9 1.334
O8: C7 1.205
O9: C7 1.334, H15 0.965

Double bond: C7=O8
Triple bond: C5#N6

C3 [C@@H]: H13, N4, C7 clockwise seen from S2

SMILES: CS[C@@H](NC#N)C(=O)O